Calculated bonds broken and formed (isolated molecules, 298.15 K, bond dissociation enthalpies in kcal/mol, machine-learned potential, ±0.4 kcal/mol)

CCC=CCC + hydrogen fluoride, F -> CCC=CF + ethane, CC: ΔH 11.4 kcal/mol
  broken: C-C in CCC=CCC 100.5, F-H in hydrogen fluoride, F 136.3
  formed: C-F in CCC=CF 124.4, C-H in ethane, CC 101.0

CCC=CCCC + methane, C -> CCC=CCCCC + hydrogen, [H][H]: ΔH 12.6 kcal/mol
  broken: C-H in CCC=CCCC 101.4, C-H in methane, C 104.7
  formed: C-C in CCC=CCCCC 89.4, H-H in hydrogen, [H][H] 104.1

CCC=CCNC(C)=O + hydrogen, [H][H] -> acetamide, CC(N)=O + CC=CCC: ΔH -14.0 kcal/mol
  broken: N-C in CCC=CCNC(C)=O 80.7, H-H in hydrogen, [H][H] 104.1
  formed: N-H in acetamide, CC(N)=O 111.6, C-H in CC=CCC 87.2

CCC=CCO + methane, C -> methanol, CO + CC=CCC: ΔH 5.1 kcal/mol
  broken: O-C in CCC=CCO 79.4, C-H in methane, C 104.7
  formed: O-C in methanol, CO 91.8, C-H in CC=CCC 87.2